Enthalpies of isomers (computed, gas phase, 298.15 K)

C12H17N3O2 (±0.7 kcal/mol):

isomer: enthalpy above the lowest of these (kcal/mol)
CO[C@@H]1CC[C@H](OCc2nnnc3c2CC3)C1: 119.0
CN(C)c1cnnc2c1CC[C@@H](CC(=O)O)C2: 39.6
NC(=O)c1nccc(COC2CCCCC2)n1: 20.6
CC(=O)Nc1ccc(N(C)C)cc1NC(C)=O: 12.0
CC(=O)NCNC(=O)[C@@H](N)c1ccc(C)cc1: 0.0

C16H23F3N2O3 (±0.3 kcal/mol):

CO[C@@]1(CCO)CC[C@@H](O)C[C@@H]1[C@@H](C)c1cnncc1C(F)(F)F: 2.3
CO[C@@]1(CCO)CC[C@@H](O)C[C@H]1[C@@H](C)c1cnncc1C(F)(F)F: 2.0
CO[C@@]1(CCO)CC[C@@H](O)C[C@H]1[C@H](C)c1cnncc1C(F)(F)F: 0.2
CO[C@@]1(CCO)CC[C@@H](O)C[C@@H]1[C@H](C)c1cnncc1C(F)(F)F: 0.0

C6H7NO4S (±0.5 kcal/mol):

C[S@@](=O)c1cc(CC(=O)O)no1: 47.1
C[S@@](=O)c1cc(CC(=O)O)on1: 46.6
CS(=O)(=O)c1ccc(C(N)=O)o1: 17.1
CS(=O)(=O)c1cocc1C(N)=O: 13.7
CS(=O)(=O)Oc1ncccc1O: 9.0
CS(=O)(=O)c1ccc(C(=O)O)[nH]1: 0.0

C7H7F3O2 (±0.2 kcal/mol):

CC#C[C@@H](O)/C=C\OC(F)(F)F: 1.2
CC#C[C@@H](O)/C=C/OC(F)(F)F: 0.0

C5H8ClN3O2 (±0.5 kcal/mol):

OCCn1cc(NO)c(Cl)n1: 29.2
CO[C@@H](O)Cn1cc(Cl)nn1: 5.9
C[C@@H](CO)n1nnc(O)c1Cl: 0.0

C6H12BNO2 (±0.2 kcal/mol):

OB(O)[C@@H]1N[C@@H]1C1CCC1: 0.3
OB(O)[C@@H]1N[C@H]1C1CCC1: 0.0

C6H9N3 (±0.4 kcal/mol):

CN(C)[C@@H](C#N)CC#N: 28.1
C1CCc2[nH]nnc2C1: 18.7
c1n[nH]c2c1CCCN2: 17.6
C=Cc1nc(CN)c[nH]1: 14.5
NCNc1cccnc1: 10.9
CN(C)c1ncccn1: 7.5
NCc1ncccc1N: 1.4
NCc1cnccc1N: 0.0

C4H6BrNO2 (±0.18 kcal/mol):

N#CC[C@@H](O)[C@H](O)Br: 0.7
N#CC[C@@H](O)[C@@H](O)Br: 0.0